Calculated positions (pm) and forces (nN, ±0.014), distorted molecules. Atoms in the order of the SMILES, hydrogens last

## C=C/C=C(\C(=O)C(=O)OC)c1ccc(Cl)cc1

Energy above the relaxed shape: 1083 zJ

28
positions, forces
C 113.1 -439.4 -118.8 8.777 4.470 -3.658
C 145.6 -301.7 -102.7 -22.150 -13.043 4.191
C 22.4 -231.2 -51.8 5.799 6.382 3.329
C 36.1 -95.2 -2.7 2.031 -5.169 -5.394
C 170.0 -17.7 -29.9 -14.252 4.080 -0.435
O 273.9 -57.9 -18.3 12.811 -5.129 1.311
C 140.1 126.2 -80.4 24.993 -8.080 28.479
O 74.1 155.1 -153.9 -25.929 9.643 -29.384
O 213.0 221.5 -6.9 0.475 -3.559 0.328
C 190.0 351.3 -51.1 2.068 2.477 3.181
C -77.1 -19.2 34.6 -2.935 1.910 4.727
C -66.1 64.2 147.3 2.647 1.544 -0.113
C -183.2 135.5 201.2 24.494 4.049 8.265
C -288.2 106.2 153.5 -20.558 -1.555 -3.501
Cl -433.1 186.7 216.1 -0.187 0.114 0.070
C -313.8 11.6 61.6 3.899 -1.437 -3.217
C -211.0 -43.2 -7.8 3.792 5.190 7.973
H 189.2 -499.5 -177.6 -1.270 0.793 1.755
H 28.0 -492.9 -97.7 -3.418 -0.570 1.104
H 225.4 -261.7 -118.5 14.300 7.051 -3.282
H -63.3 -284.8 -14.8 -0.430 -0.529 -0.962
H 90.6 384.3 -34.8 -2.188 -0.196 -0.783
H 241.6 409.5 30.4 0.237 -0.191 -2.308
H 224.6 368.8 -152.4 0.118 0.277 0.130
H 44.5 81.3 185.1 -4.140 -0.174 -0.552
H -158.0 205.8 282.6 -1.163 -0.655 -1.061
H -406.1 -9.0 30.7 -5.849 -0.973 -1.511
H -221.7 -99.2 -83.5 -1.974 -6.727 -8.680

## C=C[C@H](CF)OC(=O)CN

Energy above the relaxed shape: 1297 zJ

20
positions, forces
C -233.0 -99.7 146.2 15.893 7.743 -1.926
C -117.7 -8.3 142.0 -4.602 -3.689 9.220
C 20.0 -61.3 117.5 -0.654 18.219 1.419
C 131.6 -61.3 207.8 -0.077 4.087 11.240
F 252.1 -99.4 163.9 0.445 -2.302 -1.839
O 68.6 40.7 12.4 -2.396 -0.381 -3.298
C 1.7 21.1 -120.3 5.958 7.075 5.813
O -57.1 -74.5 -146.7 -2.872 -4.055 -1.629
C 51.5 146.6 -217.9 12.991 -27.489 1.495
N 36.5 100.3 -336.0 -10.322 7.179 -11.032
H -215.4 -181.8 95.9 0.241 -6.878 -3.773
H -316.1 -69.3 178.5 -10.322 3.407 3.959
H -119.3 72.0 231.3 -0.194 -1.839 -4.288
H 24.4 -132.0 62.8 -0.216 -16.160 -9.907
H 166.6 43.0 266.1 -3.181 -3.486 -2.678
H 85.6 -125.6 294.2 2.621 0.725 -1.605
H 165.9 127.8 -188.6 -3.025 1.175 -0.796
H 34.7 216.6 -171.9 -6.882 22.670 10.828
H -60.9 97.7 -371.6 1.028 1.109 0.879
H 67.5 27.5 -381.9 5.564 -7.108 -2.084